## Isomers (computed, isolated molecules, 298.15 K)

### C5H8O (±1.2 kJ/mol)

{"isomer": "C=C=CCCO", "relative_enthalpy_kj_per_mol": 0.0}
{"isomer": "CC=C=COC", "relative_enthalpy_kj_per_mol": 31.1}
{"isomer": "C=C=CCOC", "relative_enthalpy_kj_per_mol": 42.0}

### C10H13NO (±0.9 kJ/mol)

{"isomer": "COC[N@@]1C[C@@H]1c1ccccc1", "relative_enthalpy_kj_per_mol": 0.0}
{"isomer": "COC[N@@]1C[C@H]1c1ccccc1", "relative_enthalpy_kj_per_mol": 12.8}

### C16H21BrN2O3 (±1.3 kJ/mol)

{"isomer": "C=C(Br)O[C@@H](c1cccnn1)[C@]1(C=O)CCCC[C@H]1OCC", "relative_enthalpy_kj_per_mol": 0.0}
{"isomer": "C=C(Br)O[C@@H](c1cccnn1)[C@]1(C=O)CCCC[C@@H]1OCC", "relative_enthalpy_kj_per_mol": 1.3}
{"isomer": "C=C(Br)O[C@@H](c1cccnn1)[C@@]1(C=O)CCCC[C@@H]1OCC", "relative_enthalpy_kj_per_mol": 1.9}
{"isomer": "C=C(Br)O[C@@H](c1cccnn1)[C@@]1(C=O)CCCC[C@H]1OCC", "relative_enthalpy_kj_per_mol": 6.0}

### C11H20N2O2S (±1.1 kJ/mol)

{"isomer": "O=S(=O)(N[C@@H]1CCC[C@@H]2CN[C@@H]21)C1CCC1", "relative_enthalpy_kj_per_mol": 0.0}
{"isomer": "O=S(=O)(N[C@@H]1CCC[C@H]2CN[C@H]21)C1CCC1", "relative_enthalpy_kj_per_mol": 8.8}
{"isomer": "O=S(=O)(N[C@@H]1CCC[C@@H]2CN[C@H]21)C1CCC1", "relative_enthalpy_kj_per_mol": 29.5}
{"isomer": "O=S(=O)(N[C@@H]1CCC[C@H]2CN[C@@H]21)C1CCC1", "relative_enthalpy_kj_per_mol": 39.3}

### C9H10N2O (±2 kJ/mol)

{"isomer": "NC(=O)c1cccc(C2CC2)n1", "relative_enthalpy_kj_per_mol": 0.0}
{"isomer": "CC(=O)c1ncc2c(n1)CCC2", "relative_enthalpy_kj_per_mol": 5.0}
{"isomer": "C=Cc1cccnc1NC(C)=O", "relative_enthalpy_kj_per_mol": 7.0}
{"isomer": "NC(=O)c1ccnc(C2CC2)c1", "relative_enthalpy_kj_per_mol": 22.9}
{"isomer": "NC(=O)N1C[C@@H]1c1ccccc1", "relative_enthalpy_kj_per_mol": 30.0}

### C8H10O3 (±0.9 kJ/mol)

{"isomer": "C=C/C=C(\\OC(C)=O)C(C)=O", "relative_enthalpy_kj_per_mol": 0.0}
{"isomer": "C=C/C=C(/OC(C)=O)C(C)=O", "relative_enthalpy_kj_per_mol": 11.8}

### C8H16O3 (±2 kJ/mol)

{"isomer": "CCOC(=O)[C@@H](O)C(C)(C)C", "relative_enthalpy_kj_per_mol": 0.0}
{"isomer": "CCCOC(=O)[C@@H](O)C(C)C", "relative_enthalpy_kj_per_mol": 3.6}
{"isomer": "CC(=O)OCOCC(C)(C)C", "relative_enthalpy_kj_per_mol": 24.7}
{"isomer": "COC(=O)COCC(C)(C)C", "relative_enthalpy_kj_per_mol": 60.7}

### C6H9NS (±0.8 kJ/mol)

{"isomer": "C=C/C=C/C=N/SC", "relative_enthalpy_kj_per_mol": 0.0}
{"isomer": "C=C/C=C/C=N\\SC", "relative_enthalpy_kj_per_mol": 3.9}
{"isomer": "C=C/C=C\\C=N\\SC", "relative_enthalpy_kj_per_mol": 8.0}
{"isomer": "C=C/C=C\\C=N/SC", "relative_enthalpy_kj_per_mol": 12.3}